# Computed tautomers (isolated molecules, 298.15 K, ±0.3 to 0.7 kcal/mol)

tautomer A: tautomer B | ΔH (A to B) (kcal/mol) | ΔG (A to B) (kcal/mol)
N#CC1CCC(=O)C(C(F)(F)F)C1: N#CC1CC=C(O)C(C(F)(F)F)C1 | 8.4 | 8.3
N#CC1CCC(=O)C(C(F)(F)F)C1: N#CC1CCC(O)=C(C(F)(F)F)C1 | 6.3 | 6.3
CS(=O)(=O)N1CCC(F)CC1=O: CS(=O)(=O)N1CCC(F)C=C1O | 14.3 | 14.7
C#Cc1c(OC(C)=O)cccc1C(N)=O: C#Cc1c(OC(=C)O)cccc1C(=N)O | 36.7 | 37.6
C#Cc1c(OC(C)=O)cccc1C(N)=O: C#Cc1c(OC(C)=O)cccc1C(=N)O | 11.7 | 12.0
C#Cc1c(OC(C)=O)cccc1C(N)=O: C#Cc1c(OC(=C)O)cccc1C(N)=O | 24.8 | 25.3
CC(=CN)C1CC1: CC(C=N)C1CC1 | -0.4 | -0.8
C=CC=CC(=O)C(C)=O: C=CC=CC(=O)C(=C)O | 4.7 | 5.7
COCOC(=O)c1cccc(NC(C)=O)c1: C=C(O)Nc1cccc(C(=O)OCOC)c1 | 24.4 | 25.1
COCOC(=O)c1cccc(NC(C)=O)c1: COCOC(=O)c1cccc(N=C(C)O)c1 | 10.2 | 10.5
C=CCC(=O)C(O)C(=O)O: CC=CC(=O)C(O)C(=O)O | -4.7 | -4.8
C=CCC(=O)C(O)C(=O)O: CC=CC(O)C(=O)C(=O)O | 4.6 | 4.0
C=CCC(=O)C(O)C(=O)O: CCC=C(O)C(=O)C(=O)O | -2.0 | -2.2
C=CCC(=O)C(O)C(=O)O: C=CCC(=O)C(O)=C(O)O | 9.8 | 10.5
CC(C)(C)CC(=O)NCC=O: CC(C)(C)CC(=O)NC=CO | 4.0 | 4.8
CC(C)(C)CC(=O)NCC=O: CC(C)(C)CC(O)=NCC=O | 15.5 | 16.2
CC(C)(C)CC(=O)NCC=O: CC(C)(C)C=C(O)NCC=O | 28.3 | 28.2
CC(C)(C)CC(=O)NCC=O: CC(C)(C)C=C(O)NC=CO | 33.1 | 33.5